# Isomers of C14H24 (calculated, gas phase, 298.15 K, from a machine-learned potential, ±0.2 kcal/mol)

isomer: relative enthalpy (kcal/mol)
CC(C)(C)/C=C/C=C/C=C/C(C)(C)C: 0.0
CC(C)(C)/C=C/C=C\C=C\C(C)(C)C: 1.2
CC(C)(C)\C=C/C=C/C=C/C(C)(C)C: 3.9
CC(C)(C)\C=C/C=C/C=C\C(C)(C)C: 7.8